**Enthalpies of homolysis of Cc1cc2ccc([N+](=O)[O-])cc2o1 (calculated, gas phase, 298.15 K, from a machine-learned potential, ±0.6 kcal/mol)**

| bond | radicals formed | enthalpy of homolysis (kcal/mol) |
| --- | --- | --- |
| C-H | Cc1[c]c2ccc([N+](=O)[O-])cc2o1 + [H] | 120.6 |
| C-H | Cc1cc2ccc([N+](=O)[O-])[c]c2o1 + [H] | 117.9 |
| C-H | Cc1cc2c[c]c([N+](=O)[O-])cc2o1 + [H] | 115.8 |
| C-C | [CH3] + O=[N+]([O-])c1ccc2c[c]oc2c1 | 114.4 |
| C-H | Cc1cc2[c]cc([N+](=O)[O-])cc2o1 + [H] | 114.1 |
| C-H | [CH2]c1cc2ccc([N+](=O)[O-])cc2o1 + [H] | 87.2 |
| C-N | Cc1cc2cc[c]cc2o1 + O=[N+][O-] | 74.6 |